## Enthalpies of homolysis of COc1ccc(CN(C=O)CC(C)=O)cc1, computed (isolated molecules, 298.15 K, ±3 kJ/mol)

bond: radicals formed; enthalpy of homolysis (kJ/mol)
C-H: COc1[c]cc(CN(C=O)CC(C)=O)cc1 + hydrogen atom ([H]); 472.8
C-H: COc1c[c]c(CN(C=O)CC(C)=O)cc1 + hydrogen atom ([H]); 472.6
C-O: methoxy radical (C[O]) + CC(=O)CN(C=O)Cc1cc[c]cc1; 428.2
C-C: COc1cc[c]cc1 + [CH2]N(C=O)CC(C)=O; 412.5
C-H: [CH2]Oc1ccc(CN(C=O)CC(C)=O)cc1 + hydrogen atom ([H]); 409.6
C-H: [CH2]C(=O)CN(C=O)Cc1ccc(OC)cc1 + hydrogen atom ([H]); 405.4
C-N: COc1ccc(C[N]CC(C)=O)cc1 + formyl radical ([CH]=O); 400.4
C-H: COc1ccc(CN([C]=O)CC(C)=O)cc1 + hydrogen atom ([H]); 396.2
C-N: COc1ccc(C[N]C=O)cc1 + [CH2]C(C)=O; 371.7
C-H: COc1ccc([CH]N(C=O)CC(C)=O)cc1 + hydrogen atom ([H]); 363.6
C-C: COc1ccc(CN(C=O)C[C]=O)cc1 + methyl radical ([CH3]); 358.0
C-H: COc1ccc(CN([CH]C(C)=O)C=O)cc1 + hydrogen atom ([H]); 355.7
C-N: [CH2]c1ccc(OC)cc1 + CC(=O)C[N]C=O; 345.7
C-C: [CH2]N(C=O)Cc1ccc(OC)cc1 + acetyl radical (C[C]=O); 323.6
C-O: methyl radical ([CH3]) + CC(=O)CN(C=O)Cc1ccc([O])cc1; 273.5